Proton affinities (calculated, isolated molecules, 298.15 K, machine-learned potential, ±0.02 eV)

c1noc2c1CCNC2:

ion formed	atom	proton affinity (eV)
c1noc2c1CC[NH2+]C2	N	9.350
c1[nH+]oc2c1CCNC2	N	9.178

CC(C)CC(N)CS:

ion formed	atom	proton affinity (eV)
CC(C)CC([NH3+])CS	N	9.697